**Geometry (calculated, isolated molecules, Å, at the energy minimum)**

29
C10H17OP
O -2.10 1.05 2.01
H -0.09 0.28 -3.24
P 2.22 -0.69 -1.60
H 3.22 0.71 0.08
H -1.48 -1.45 1.22
H 2.82 -3.05 -1.44
H -2.35 1.76 3.89
C -1.78 0.22 -0.20
H -1.97 2.29 0.38
C 0.41 -1.20 -1.68
C -1.33 0.59 -1.58
H -2.86 0.07 -0.21
H 1.71 -0.00 0.70
H -2.29 3.01 2.64
C -0.16 -1.68 -0.39
H 1.67 1.36 -0.44
C 2.95 -2.18 -0.80
H 2.51 -2.39 0.18
C -1.13 -1.05 0.28
H -0.80 2.20 3.14
C 2.19 0.44 -0.17
H 0.42 -2.01 -2.41
H 4.02 -2.01 -0.68
H -1.83 1.43 -2.05
C -1.87 2.06 2.96
C -0.36 -0.04 -2.25
C -1.52 1.37 0.77
H -0.45 1.53 0.88
H 0.24 -2.60 0.01
SMILES: COC[C@H]1C=C[C@@H](P(C)C)C=C1

22
C9H12Si
H -2.12 -0.17 4.59
H 2.76 2.37 -1.98
C 1.26 0.92 -1.43
Si -2.64 -0.57 3.26
H 0.05 1.51 0.23
C 0.43 -1.68 -0.84
C 0.40 0.67 -0.37
H 1.66 -2.28 -2.51
C 1.30 -1.45 -1.91
H -1.24 1.01 1.80
H -1.19 -1.97 1.16
H 1.16 2.69 -2.65
H 0.11 -2.69 -0.62
C 1.71 -0.16 -2.20
H 2.39 0.02 -3.03
C 1.69 2.32 -1.77
H 1.48 3.01 -0.94
C -0.03 -0.62 -0.06
C -0.94 -0.92 1.05
H -3.97 0.05 3.09
C -1.49 -0.04 1.91
H -2.78 -2.04 3.21
SMILES: Cc1cccc(/C=C/[SiH3])c1

28
C10H16O2
H 2.30 0.14 -1.35
H 2.96 -0.28 1.68
H 2.16 -1.46 0.63
H 0.66 -1.30 -1.37
O -0.82 2.25 -0.81
H -4.47 -1.16 0.35
C -0.09 0.09 0.11
C -2.67 -1.53 -0.66
O -1.57 0.35 -1.71
C 1.99 -0.61 1.29
H -0.18 -2.11 -0.04
C -1.48 -1.06 -1.44
H -0.71 0.00 1.00
C -0.83 1.05 -0.81
H -3.65 0.31 -0.42
H 0.60 1.45 2.39
C -3.65 -0.75 -0.22
H 0.69 2.58 1.03
H 1.72 1.80 -1.17
H 1.38 -0.94 2.13
H 3.16 1.26 -0.30
C 1.31 0.55 0.55
H 2.17 2.05 1.85
C 1.18 1.73 1.51
H -2.69 -2.60 -0.46
H -1.45 -1.55 -2.41
C 2.17 0.96 -0.65
C -0.17 -1.22 -0.67
SMILES: C=C[C@@H]1C[C@@H](C(C)(C)C)C(=O)O1